Calculated bond lengths and angles of CC(=O)CC[C@@H](CN)[C@H]1CO1 (gas phase, atoms numbered as in the SMILES, hydrogens last)

bond	length (Å)
C1-C2	1.506
C2=O3	1.213
C2-C4	1.514
C4-C5	1.524
C5-C6	1.530
C6-C7	1.529
C7-N8	1.458
C6-C9	1.503
C9-C10	1.460
C10-O11	1.431
O11-C9	1.432

angle	value (degrees)
C1-C2-O3	121.6
C1-C2-C4	116.1
O3-C2-C4	122.3
C2-C4-C5	115.6
C4-C5-C6	113.6
C5-C6-C7	113.9
C5-C6-C9	110.0
C7-C6-C9	109.7
C6-C7-N8	111.2
C6-C9-C10	121.1
C6-C9-O11	115.4
C10-C9-O11	59.3
C9-C10-O11	59.4
C10-O11-C9	61.3